## Computed conformers of COc1ccc(/C=N/C(=O)CCN)cc1 (gas phase, atoms numbered as in the SMILES, hydrogens last, ±0.4 kJ/mol)

| conformer | shape | energy above the lowest (kJ/mol) |
| --- | --- | --- |
| 1 | C1-O2-C3-C4 1°; C5-C6-C7-N8 2°; C7-N8-C9-O10 45°; N8-C9-C11-C12 177°; C9-C11-C12-N13 -64° | 0.0 |
| 2 | C1-O2-C3-C4 179°; C5-C6-C7-N8 1°; C7-N8-C9-O10 41°; N8-C9-C11-C12 -179°; C9-C11-C12-N13 67° | 0.1 |
| 3 | C1-O2-C3-C4 179°; C5-C6-C7-N8 -180°; C7-N8-C9-O10 -39°; N8-C9-C11-C12 -179°; C9-C11-C12-N13 -68° | 0.7 |
| 4 | C1-O2-C3-C4 0°; C5-C6-C7-N8 180°; C7-N8-C9-O10 -41°; N8-C9-C11-C12 178°; C9-C11-C12-N13 -65° | 2.0 |
| 5 | C1-O2-C3-C4 1°; C5-C6-C7-N8 -179°; C7-N8-C9-O10 -39°; N8-C9-C11-C12 180°; C9-C11-C12-N13 177° | 6.5 |